Calculated vibrations of COCN(CC(=O)c1nn[nH]n1)c1c(C)ccc2nnncc12, C13H14N8O2 (gas phase, harmonic):

Frequencies (harmonic, cm-1): 19, 30, 45, 54, 69, 71, 106, 113, 119, 148, 170, 203, 216, 218, 225, 229, 267, 297, 311, 327, 354, 394, 420, 439, 462, 502, 517, 549, 556, 582, 612, 621, 641, 678, 723, 734, 742, 744, 796, 807, 858, 861, 899, 961, 971, 976, 985, 995, 1010, 1029, 1045, 1051, 1072, 1092, 1111, 1126, 1143, 1162, 1184, 1191, 1205, 1212, 1224, 1242, 1260, 1264, 1278, 1294, 1313, 1344, 1357, 1365, 1394, 1408, 1424, 1429, 1457, 1482, 1484, 1497, 1499, 1502, 1503, 1514, 1518, 1520, 1524, 1584, 1623, 1651, 1772, 2983, 3000, 3028, 3036, 3038, 3057, 3088, 3114, 3144, 3149, 3183, 3190, 3217, 3641
Zero-point energy: 740.8 kJ/mol
Entropy at 298.15 K (vibrations below 60 cm^-1 counted as 60): 613.3 J/(mol K)
Rotational constants (GHz): 0.328, 0.264, 0.217